Electron affinities of radicals, calculated (isolated molecules, 298.15 K, ±3 kJ/mol)

| radical | anion | electron affinity (kJ/mol) |
| --- | --- | --- |
| [C]#Cc1ncc(Cc2ccccc2)cn1 | [C-]#Cc1ncc(Cc2ccccc2)cn1 | 336 |